Enthalpies of isomers, computed (isolated molecules, 298.15 K, ±0.011 eV):

**C8H13ClF4N4**

isomer: ΔH relative to the lowest isomer listed (eV)
- N[C@H]1CN(C(F)(F)Cl)[C@H]2C[C@H](N)N(C(F)F)[C@@H]12: 0.000
- N[C@H]1CN(C(F)(F)Cl)[C@H]2C[C@@H](N)N(C(F)F)[C@@H]12: 0.016
- N[C@H]1CN(C(F)(F)Cl)[C@H]2C[C@@H](N)N(C(F)F)[C@H]12: 0.412
- N[C@H]1CN(C(F)(F)Cl)[C@H]2C[C@H](N)N(C(F)F)[C@H]12: 0.436

**C6H11FOSi**

- C=C[C@H]([SiH3])OC/C=C/F: 0.000
- C=C[C@H]([SiH3])OC/C=C\F: 0.008

**C13H16O3**

- CC(=O)O[C@H]1CCC[C@H](c2ccccc2)O1: 0.000
- CC(=O)O[C@H]1CCC[C@@H](c2ccccc2)O1: 0.026